Geometry, calculated (isolated molecules, Å, at the energy minimum)

28
C14H13N
H -0.923 6.502 -5.983
C -0.742 -3.630 2.431
C 0.353 4.286 -3.322
H 1.603 -0.667 1.676
H 1.405 -4.037 4.859
C -0.149 5.131 -4.348
C 0.207 2.332 -1.841
C 1.263 -2.387 2.877
C -0.558 5.863 -5.219
H -1.397 0.972 -1.863
C -0.240 -1.640 1.123
C 0.034 0.373 -0.355
C -0.635 -0.721 0.063
H -1.247 2.926 -3.332
C 0.426 -3.468 3.175
H -1.399 -4.464 2.640
H 1.306 4.557 -2.883
C 0.934 -1.493 1.874
N 0.787 -4.395 4.151
H 1.157 2.598 -1.389
H -1.575 -0.954 -0.428
H 0.016 -4.901 4.553
H 0.977 0.647 0.104
C -0.295 3.187 -2.884
C -1.063 -2.729 1.426
C -0.447 1.232 -1.405
H 2.178 -2.252 3.439
H -1.977 -2.870 0.863

Structure: C#C/C=C/C=C/C=C/c1ccc(N)cc1

28
C14H13N
H 2.109 -2.906 0.860
C 3.371 -2.558 2.492
H -3.961 4.338 -2.024
C -0.431 -0.686 -1.370
C 1.123 -0.339 0.547
H -2.644 2.835 -3.371
C -1.620 1.120 -0.075
H 0.990 -2.069 -0.754
H 2.393 -0.114 2.196
C -2.357 2.357 -2.443
C 0.553 -1.101 -0.544
H 4.648 -6.007 2.795
H -3.970 4.290 -0.362
C 3.854 -3.890 2.600
N -3.426 4.141 -1.195
C -2.735 2.930 -1.227
H -0.668 -1.326 -2.213
C -1.214 0.550 -1.287
H 0.849 0.706 0.608
H -2.671 2.706 0.908
H 3.752 -1.837 3.205
C 2.004 -0.808 1.461
C -2.365 2.289 -0.043
C 4.280 -5.016 2.708
C 2.481 -2.167 1.557
H -1.344 0.752 -3.419
C -1.621 1.184 -2.466
H -1.380 0.624 0.854

Structure: C#C/C=C/C=C\C=C/c1ccc(N)cc1

21
C4H6BClN4O5
H 0.063 2.120 0.106
O 0.413 -0.897 -0.931
H 3.299 1.630 -2.256
B -0.906 -0.719 -0.721
Cl -3.873 0.260 0.457
C 1.395 -0.653 0.060
O 1.325 2.499 -1.455
H 1.136 -1.136 0.998
N -1.555 -1.113 0.570
O -1.665 -0.298 -1.750
O 0.221 1.329 0.639
H -2.607 -0.262 -1.578
C 1.937 1.575 -0.984
H 2.337 -1.048 -0.308
N -2.885 -1.395 2.288
O 3.086 1.104 -1.474
H 2.231 1.050 1.049
N -0.956 -1.971 1.442
C 1.489 0.849 0.268
C -2.736 -0.793 1.141
N -1.747 -2.129 2.439

Structure: O=C(O)[C@@H](O)COB(O)n1nnnc1Cl

22
C8H12O2
H 2.877 1.840 2.437
O -4.227 -2.301 -1.861
H 1.393 3.274 0.540
H 1.759 1.586 -1.401
C 2.127 1.865 1.650
C -0.110 -0.745 0.294
C 0.374 0.205 -0.689
C -3.278 -2.236 -0.897
H 2.507 -0.137 1.002
O 2.110 3.200 1.174
H -3.495 -2.914 -0.083
H 3.486 1.081 0.198
H -2.022 -0.792 -1.748
C -2.190 -1.452 -0.904
H -1.481 -2.152 1.000
C 1.517 0.908 -0.591
H -4.002 -1.688 -2.566
H 0.486 -0.885 1.186
C -1.243 -1.473 0.189
H -0.229 0.354 -1.576
C 2.481 0.860 0.558
H 1.160 1.602 2.091

Structure: O/C=C/C=C\C=C/CCO

20
C9H8ClNO
H 0.807 1.651 -2.214
C -1.210 1.793 -1.373
C -0.360 3.091 -3.215
O 0.083 0.306 -0.383
C -0.145 2.151 -2.290
C 1.415 -1.266 0.701
C -0.631 -1.950 2.445
N -1.169 0.917 -0.435
C 0.600 -2.584 2.548
H -2.166 2.295 -1.451
H -1.299 3.613 -3.322
H 2.585 -2.723 1.736
Cl 0.837 3.575 -4.344
H -1.432 -2.212 3.122
H 0.762 -3.341 3.302
H -1.812 -0.479 1.398
C -0.859 -0.972 1.480
H 2.197 -0.985 0.010
C 0.175 -0.642 0.615
C 1.622 -2.237 1.669

Structure: Cl/C=C/C=N\Oc1ccccc1

20
C9H8ClNO
C 0.006 1.601 1.271
N 0.059 -1.146 -1.005
H -0.295 -2.896 -1.866
H -0.675 1.203 2.008
C 0.331 0.830 0.160
C 1.436 3.358 0.445
C 1.202 1.301 -0.813
H -2.694 -4.353 0.712
C 1.749 2.572 -0.657
H 0.310 3.465 2.271
O -0.281 -0.405 0.125
Cl -1.788 -5.125 -1.331
H 2.427 2.945 -1.411
C 0.561 2.865 1.409
H 1.868 4.342 0.552
C -0.532 -2.286 -1.006
C -2.022 -3.997 -0.053
H 1.441 0.690 -1.667
C -1.440 -2.794 0.003
H -1.664 -2.169 0.853

Structure: Cl/C=C\C=N/Oc1ccccc1